## Computed bond dissociation enthalpies of CS(=O)(=O)CCC=O (gas phase, 298.15 K, ±1.9 kJ/mol)

bond  radicals formed             bond dissociation enthalpy (kJ/mol)
C-S   [CH3] + O=CCC[S](=O)=O      301.9
C-S   C[S](=O)=O + [CH2]CC=O      302.3
C-C   [CH2]S(C)(=O)=O + [CH2]C=O  361.5
C-C   [CH2]CS(C)(=O)=O + [CH]=O   348.1
C-H   [CH2]S(=O)(=O)CCC=O + [H]   437.5
C-H   CS(=O)(=O)[CH]CC=O + [H]    421.6
C-H   CS(=O)(=O)C[CH]C=O + [H]    379.8
C-H   CS(=O)(=O)CC[C]=O + [H]     378.1